# Geometry and vibrations, computed (gas phase, Å, at the energy minimum)

## C=C[C@@H](CN)CCCO, C7H15NO

24
C=C[C@@H](CN)CCCO
C -0.8589 2.7227 -0.6902
C -0.2331 1.5877 -0.9966
C -0.6885 0.2205 -0.5861
C -1.0893 -0.5818 -1.8261
N -1.6466 -1.8802 -1.4511
C 0.3886 -0.5083 0.2194
C 0.7183 0.1695 1.5418
C 1.6831 -0.6377 2.3908
O 2.9578 -0.7983 1.7830
H -0.4877 3.6817 -1.0212
H -1.7616 2.7178 -0.0926
H 0.6753 1.6265 -1.5923
H -1.5789 0.3323 0.0442
H -1.7726 0.0277 -2.4272
H -0.1985 -0.7598 -2.4331
H -2.5546 -1.7539 -1.0230
H -1.7939 -2.4506 -2.2724
H 0.0489 -1.5304 0.3969
H 1.2883 -0.5722 -0.4030
H 1.1391 1.1608 1.3669
H -0.2039 0.3094 2.1146
H 1.2468 -1.6147 2.6235
H 1.8744 -0.1269 3.3325
H 2.8475 -1.3418 1.0014

Harmonic vibrations (cm^-1): 36, 72, 81, 104, 123, 185, 214, 237, 268, 302, 319, 368, 446, 497, 535, 683, 777, 821, 860, 894, 936, 940, 959, 1001, 1022, 1041, 1077, 1094, 1109, 1131, 1145, 1182, 1219, 1250, 1304, 1307, 1318, 1338, 1346, 1368, 1390, 1406, 1421, 1426, 1464, 1483, 1505, 1515, 1516, 1659, 1693, 2994, 3000, 3006, 3010, 3025, 3060, 3070, 3089, 3104, 3126, 3143, 3234, 3504, 3590, 3850
Zero-point energy: 569 kJ/mol
Entropy at 298.15 K (vibrations below 60 cm^-1 counted as 60): 440.7 J/(mol K)
Rotational constants (GHz): 1.884, 0.877, 0.665

## C=CN1C[C@@H]1SC, C5H9NS

16
C=CN1C[C@@H]1SC
C 1.6600 1.7166 0.7968
C 1.0481 0.5328 0.8218
N 1.0942 -0.4192 -0.2086
C 0.9553 0.0226 -1.5830
C -0.1220 -0.7774 -0.9397
S -1.6713 0.0301 -0.6569
C -2.2687 -0.9799 0.7125
H 2.1954 2.0609 -0.0768
H 1.6460 2.3499 1.6696
H 0.5292 0.1913 1.7083
H 1.6118 -0.4435 -2.3030
H 0.7435 1.0745 -1.7382
H -0.1975 -1.8338 -1.1634
H -3.2702 -0.6304 0.9504
H -2.3191 -2.0269 0.4219
H -1.6347 -0.8677 1.5885

Harmonic vibrations (cm^-1): 83, 112, 146, 164, 207, 284, 356, 458, 558, 694, 728, 742, 756, 870, 900, 962, 973, 985, 996, 1038, 1110, 1125, 1152, 1165, 1307, 1322, 1353, 1360, 1448, 1477, 1489, 1500, 1679, 3048, 3113, 3136, 3149, 3150, 3161, 3180, 3216, 3259
Zero-point energy: 346 kJ/mol
Entropy at 298.15 K (vibrations below 60 cm^-1 counted as 60): 371.8 J/(mol K)
Rotational constants (GHz): 3.654, 1.562, 1.330

## CO/N=C/[C@@]1(OC(F)(F)F)[C@@](C)(CC(C)(C)C)[C@@]1(C=O)C(F)(F)F, C14H19F6NO3

43
CO/N=C/[C@@]1(OC(F)(F)F)[C@@](C)(CC(C)(C)C)[C@@]1(C=O)C(F)(F)F
C 4.5158 0.1278 -1.0005
O 3.5781 -0.9309 -1.1617
N 2.4878 -0.6798 -0.3526
C 1.6348 -1.6230 -0.4331
C 0.4132 -1.5600 0.4095
O 0.4734 -2.4665 1.5133
C 1.4583 -2.2769 2.4215
F 1.0996 -2.8976 3.5327
F 2.6175 -2.7938 2.0187
F 1.6671 -0.9931 2.6955
C -0.4822 -0.3388 0.5488
C -1.1042 -0.1185 1.9136
C -0.0679 0.9369 -0.1732
C -1.1322 2.0250 -0.4432
C -1.4510 2.8611 0.7990
C -2.4199 1.4398 -1.0156
C -0.5159 2.9671 -1.4811
C -0.9631 -1.5879 -0.1963
C -1.9986 -2.4711 0.4831
O -3.0754 -2.0539 0.8199
C -1.0905 -1.7689 -1.6879
F -2.3338 -1.5445 -2.1093
F -0.8005 -3.0476 -1.9980
F -0.2757 -1.0051 -2.4157
H 5.3358 -0.1081 -1.6712
H 4.0670 1.0802 -1.2761
H 4.8713 0.1682 0.0273
H 1.8104 -2.4978 -1.0540
H -2.1270 0.2323 1.8127
H -1.1297 -1.0260 2.5091
H -0.5214 0.6275 2.4505
H 0.7311 1.3814 0.4263
H 0.3881 0.6794 -1.1238
H -2.0546 3.7231 0.5110
H -2.0105 2.3087 1.5489
H -0.5359 3.2348 1.2619
H -3.1433 2.2377 -1.1892
H -2.2374 0.9474 -1.9702
H -2.8787 0.7145 -0.3428
H -1.1984 3.7876 -1.7055
H 0.4176 3.3958 -1.1119
H -0.3029 2.4376 -2.4107
H -1.7163 -3.5243 0.6205

Harmonic vibrations (cm^-1): 35, 39, 48, 52, 56, 57, 72, 87, 90, 95, 108, 151, 168, 178, 186, 204, 207, 234, 240, 241, 250, 265, 275, 287, 305, 306, 316, 338, 360, 367, 380, 384, 396, 429, 439, 466, 483, 498, 528, 541, 568, 587, 630, 657, 677, 688, 730, 762, 771, 807, 876, 895, 907, 935, 942, 951, 952, 957, 963, 994, 1016, 1050, 1054, 1073, 1094, 1099, 1134, 1146, 1163, 1184, 1188, 1218, 1222, 1226, 1239, 1244, 1255, 1276, 1286, 1292, 1329, 1344, 1359, 1381, 1402, 1408, 1414, 1427, 1433, 1446, 1469, 1483, 1490, 1491, 1492, 1496, 1509, 1510, 1516, 1518, 1526, 1529, 1669, 1772, 2997, 3022, 3031, 3034, 3042, 3047, 3066, 3095, 3099, 3103, 3107, 3120, 3127, 3131, 3140, 3148, 3149, 3160, 3164
Zero-point energy: 862 kJ/mol
Entropy at 298.15 K (vibrations below 60 cm^-1 counted as 60): 713.7 J/(mol K)
Rotational constants (GHz): 0.272, 0.203, 0.184

## C[P@@](c1nnn[nH]1)[C@@](Cl)(C(=O)O[C@@]12CCCC[C@H]1CC2)S(N)(=O)=O, C12H19ClN5O4PS

43
C[P@@](c1nnn[nH]1)[C@@](Cl)(C(=O)O[C@@]12CCCC[C@H]1CC2)S(N)(=O)=O
C 3.1502 -2.2416 0.1764
P 2.9966 -1.0194 -1.1755
C 2.9419 -2.2339 -2.5356
N 3.3197 -3.4969 -2.4234
N 3.2551 -4.0229 -3.6735
N 2.8585 -3.1379 -4.5245
N 2.6748 -2.0079 -3.8314
C 1.1453 -0.6089 -1.0588
Cl 0.0727 -1.9895 -1.3813
C 0.8729 -0.0252 0.3370
O 1.7557 0.2105 1.1160
O -0.4235 0.1908 0.5284
C -0.8152 0.6986 1.8570
C -0.4537 2.1585 1.9468
C -1.2541 2.8936 0.8542
C -2.7585 2.5645 0.8224
C -3.0950 1.0610 0.8079
C -2.3181 0.4620 1.9543
C -2.0200 -0.9971 2.3633
C -0.6340 -0.4694 2.8474
S 0.7778 0.7384 -2.2454
N -0.8283 0.8371 -2.4090
O 1.2268 1.9216 -1.5984
O 1.2859 0.3408 -3.5195
H 3.2533 -1.7096 1.1159
H 4.0511 -2.8156 -0.0307
H 2.3102 -2.9329 0.2059
H 2.3068 -1.1701 -4.2553
H 0.6133 2.3383 1.8303
H -0.7499 2.5121 2.9367
H -0.8006 2.6712 -0.1135
H -1.1365 3.9688 0.9901
H -3.2093 3.0620 -0.0374
H -3.2282 2.9969 1.7104
H -2.8068 0.5903 -0.1350
H -4.1705 0.9179 0.9170
H -2.6220 0.9813 2.8690
H -2.6734 -1.4549 3.1005
H -1.9119 -1.6567 1.5049
H -0.6829 -0.1085 3.8733
H 0.2430 -1.0975 2.7243
H -1.2963 1.0272 -1.5316
H -1.2229 0.0530 -2.9096

Harmonic vibrations (cm^-1): 30, 39, 49, 56, 75, 85, 97, 109, 135, 153, 157, 172, 179, 192, 207, 217, 233, 246, 252, 263, 281, 299, 323, 340, 344, 357, 379, 395, 403, 444, 462, 468, 486, 496, 504, 537, 575, 636, 656, 673, 696, 708, 718, 737, 756, 773, 795, 815, 837, 840, 864, 895, 899, 915, 917, 933, 934, 937, 951, 989, 998, 1007, 1016, 1064, 1077, 1079, 1094, 1100, 1106, 1108, 1132, 1162, 1172, 1189, 1202, 1217, 1242, 1251, 1254, 1268, 1275, 1288, 1308, 1309, 1326, 1328, 1353, 1373, 1379, 1388, 1389, 1418, 1422, 1459, 1474, 1486, 1492, 1496, 1499, 1507, 1510, 1510, 1603, 1788, 3023, 3025, 3042, 3050, 3053, 3057, 3078, 3082, 3084, 3088, 3095, 3119, 3142, 3146, 3155, 3179, 3516, 3611, 3631
Zero-point energy: 875 kJ/mol
Entropy at 298.15 K (vibrations below 60 cm^-1 counted as 60): 668.7 J/(mol K)
Rotational constants (GHz): 0.420, 0.140, 0.128

## C[P@@](c1nnn[nH]1)[C@@](Cl)(C(=O)O[C@]12CCCC[C@@H]1CC2)S(N)(=O)=O, C12H19ClN5O4PS

43
C[P@@](c1nnn[nH]1)[C@@](Cl)(C(=O)O[C@]12CCCC[C@@H]1CC2)S(N)(=O)=O
C -1.1399 -0.0139 2.6145
P -0.0196 -1.4564 2.6098
C -1.2794 -2.7511 2.7760
N -2.4452 -2.5700 3.3703
N -3.0359 -3.7941 3.4107
N -2.2798 -4.6876 2.8699
N -1.1644 -4.0551 2.4822
C 0.3290 -1.5594 0.7520
Cl -1.0489 -2.0782 -0.2226
C 0.8913 -0.2010 0.3196
O 1.8455 0.2686 0.9016
O 0.2502 0.3328 -0.6877
C 0.8037 1.5779 -1.2568
C 0.4715 2.7193 -0.3306
C -1.0657 2.8033 -0.2511
C -1.7757 2.8192 -1.6163
C -1.3716 1.6639 -2.5498
C 0.1357 1.7155 -2.6197
C 1.1888 0.7355 -3.1845
C 2.0968 1.1825 -1.9977
S 1.6694 -2.7785 0.4459
N 2.9101 -2.3701 1.3983
O 2.0675 -2.5932 -0.9049
O 1.1855 -4.0339 0.9306
H -0.5467 0.8910 2.4928
H -1.8989 -0.0895 1.8380
H -1.6341 0.0083 3.5835
H -0.4295 -4.5184 1.9650
H 0.8773 3.6324 -0.7711
H 0.9122 2.6032 0.6585
H -1.4336 1.9513 0.3240
H -1.3467 3.6972 0.3067
H -1.5453 3.7617 -2.1219
H -2.8534 2.8104 -1.4496
H -1.8342 1.7926 -3.5286
H -1.7039 0.7059 -2.1471
H 0.4241 2.7116 -2.9718
H 0.8935 -0.3059 -3.0788
H 1.5503 0.9172 -4.1926
H 2.6762 2.0694 -2.2490
H 2.7388 0.4446 -1.5263
H 2.7145 -2.5393 2.3763
H 3.2209 -1.4198 1.2324

Harmonic vibrations (cm^-1): 22, 31, 43, 64, 78, 88, 94, 108, 112, 154, 163, 174, 178, 189, 210, 220, 227, 235, 248, 255, 282, 292, 320, 330, 337, 356, 379, 389, 427, 442, 460, 471, 487, 494, 508, 542, 578, 640, 670, 682, 696, 720, 731, 735, 768, 773, 794, 819, 839, 849, 874, 895, 898, 909, 918, 928, 936, 950, 954, 992, 1001, 1006, 1017, 1062, 1075, 1078, 1092, 1093, 1108, 1124, 1131, 1164, 1175, 1189, 1197, 1220, 1243, 1256, 1262, 1270, 1281, 1293, 1316, 1325, 1327, 1342, 1354, 1372, 1379, 1386, 1397, 1418, 1421, 1463, 1466, 1485, 1491, 1492, 1498, 1508, 1508, 1514, 1616, 1740, 3019, 3022, 3044, 3046, 3050, 3051, 3081, 3082, 3086, 3090, 3100, 3108, 3144, 3144, 3149, 3155, 3506, 3572, 3613
Zero-point energy: 874 kJ/mol
Entropy at 298.15 K (vibrations below 60 cm^-1 counted as 60): 669.9 J/(mol K)
Rotational constants (GHz): 0.343, 0.153, 0.130

## C[P@@](c1nnn[nH]1)[C@](Cl)(C(=O)O[C@@]12CCCC[C@H]1CC2)S(N)(=O)=O, C12H19ClN5O4PS

43
C[P@@](c1nnn[nH]1)[C@](Cl)(C(=O)O[C@@]12CCCC[C@H]1CC2)S(N)(=O)=O
C -3.1036 -1.9521 2.9703
P -1.3277 -1.9720 2.5594
C -1.4098 -3.2661 1.2772
N -2.4873 -3.9545 0.9395
N -2.0748 -4.8895 0.0454
N -0.8041 -4.7955 -0.1663
N -0.3715 -3.7942 0.6072
C -1.1603 -0.4745 1.4066
Cl -2.4516 -0.3409 0.1906
C 0.2010 -0.5286 0.6999
O 0.9852 -1.4298 0.8622
O 0.3893 0.5272 -0.0727
C 1.6791 0.6149 -0.7848
C 1.6520 -0.3596 -1.9347
C 0.4901 0.0605 -2.8555
C 0.4993 1.5479 -3.2496
C 0.5846 2.5172 -2.0563
C 1.7801 2.0615 -1.2522
C 2.3171 2.4339 0.1497
C 2.7547 0.9420 0.2704
S -1.1364 1.0327 2.4569
N -1.3875 2.3111 1.4963
O -2.2514 0.9561 3.3365
O 0.2056 1.0973 2.9284
H -3.2832 -1.1651 3.6955
H -3.3170 -2.9213 3.4194
H -3.7382 -1.8298 2.0972
H 0.5856 -3.4826 0.5971
H 2.6043 -0.2771 -2.4626
H 1.5398 -1.3938 -1.6134
H -0.4528 -0.1683 -2.3547
H 0.5140 -0.5455 -3.7611
H 1.3598 1.7360 -3.8982
H -0.3905 1.7596 -3.8433
H 0.6909 3.5432 -2.4096
H -0.3333 2.4652 -1.4663
H 2.6488 2.0774 -1.9181
H 3.0915 3.1941 0.1978
H 1.5389 2.6692 0.8736
H 2.6677 0.4544 1.2361
H 3.7508 0.7828 -0.1389
H -2.3428 2.3758 1.1740
H -0.7067 2.3807 0.7512

Harmonic vibrations (cm^-1): 24, 36, 45, 58, 66, 82, 96, 111, 135, 148, 165, 175, 182, 199, 208, 222, 227, 239, 252, 260, 278, 302, 324, 335, 348, 362, 384, 389, 403, 444, 464, 466, 483, 495, 508, 538, 576, 640, 652, 664, 694, 708, 726, 740, 748, 770, 796, 815, 838, 841, 871, 887, 896, 916, 918, 925, 932, 937, 952, 992, 1002, 1008, 1019, 1064, 1075, 1076, 1093, 1100, 1103, 1108, 1128, 1164, 1173, 1191, 1206, 1220, 1240, 1245, 1259, 1267, 1279, 1292, 1302, 1316, 1330, 1333, 1352, 1373, 1379, 1388, 1388, 1417, 1429, 1458, 1471, 1484, 1490, 1493, 1495, 1503, 1506, 1510, 1601, 1771, 3023, 3025, 3041, 3045, 3051, 3060, 3082, 3083, 3084, 3090, 3094, 3111, 3141, 3149, 3161, 3181, 3523, 3638, 3640
Zero-point energy: 875 kJ/mol
Entropy at 298.15 K (vibrations below 60 cm^-1 counted as 60): 669.6 J/(mol K)
Rotational constants (GHz): 0.294, 0.180, 0.140